# Vibrations (computed, isolated molecules, harmonic)

## C#C[C@H]([C@H]1CC[C@H](C=C)CC[C@@H]1N)n1ccnn1, C14H20N4

Frequencies (harmonic, cm-1): 33, 45, 52, 72, 79, 96, 123, 138, 159, 190, 229, 247, 263, 285, 298, 322, 343, 363, 382, 420, 468, 480, 489, 527, 555, 641, 649, 678, 684, 702, 716, 774, 790, 805, 827, 850, 872, 878, 906, 931, 935, 940, 963, 972, 1020, 1027, 1040, 1048, 1064, 1077, 1083, 1094, 1115, 1134, 1140, 1150, 1158, 1205, 1221, 1236, 1243, 1269, 1273, 1292, 1297, 1305, 1321, 1326, 1336, 1346, 1353, 1370, 1389, 1391, 1400, 1414, 1417, 1424, 1464, 1488, 1495, 1498, 1499, 1511, 1522, 1665, 1692, 2177, 2979, 3008, 3018, 3018, 3021, 3031, 3053, 3062, 3066, 3074, 3080, 3103, 3127, 3142, 3233, 3278, 3301, 3457, 3499, 3583
Zero-point energy: 8.883 eV
Entropy at 298.15 K (vibrations below 60 cm^-1 counted as 60): 560.4 J/(mol K)
Rotational constants (GHz): 0.640, 0.264, 0.227

## C#C[C@H]([C@H]1CC[C@H]2CCN[C@]2(OC(F)(F)F)C1)[C@@H]1COCSC1, C16H22F3NO2S

Frequencies (harmonic, cm-1): 16, 42, 47, 50, 66, 91, 121, 134, 151, 160, 180, 187, 210, 223, 237, 253, 294, 318, 339, 358, 363, 382, 390, 420, 425, 440, 468, 484, 503, 514, 549, 561, 575, 590, 611, 639, 643, 649, 689, 695, 730, 745, 757, 776, 819, 835, 856, 866, 891, 906, 909, 948, 954, 959, 964, 971, 978, 1003, 1042, 1053, 1060, 1084, 1094, 1120, 1133, 1134, 1138, 1152, 1156, 1161, 1185, 1196, 1205, 1222, 1228, 1244, 1257, 1269, 1277, 1281, 1291, 1307, 1316, 1327, 1334, 1337, 1344, 1349, 1353, 1364, 1374, 1380, 1389, 1400, 1403, 1416, 1424, 1468, 1473, 1478, 1487, 1496, 1502, 1504, 1506, 1538, 2164, 2966, 3000, 3017, 3021, 3021, 3032, 3048, 3052, 3054, 3058, 3074, 3088, 3096, 3103, 3108, 3112, 3120, 3128, 3135, 3140, 3459, 3607
Zero-point energy: 10.091 eV
Entropy at 298.15 K (vibrations below 60 cm^-1 counted as 60): 625.6 J/(mol K)
Rotational constants (GHz): 0.404, 0.157, 0.145

## C#C[C@H]([C@H]1CC[C@@H]2CCN[C@@]2(OC(F)(F)F)C1)[C@@H]1COCSC1, C16H22F3NO2S

Frequencies (harmonic, cm-1): 28, 34, 51, 53, 64, 81, 102, 118, 139, 152, 174, 186, 198, 211, 216, 263, 272, 308, 331, 346, 367, 375, 384, 398, 417, 426, 452, 482, 493, 505, 518, 522, 596, 601, 627, 635, 646, 653, 676, 701, 730, 756, 773, 798, 799, 850, 854, 862, 888, 904, 921, 940, 954, 962, 977, 985, 1000, 1026, 1044, 1054, 1080, 1092, 1102, 1106, 1124, 1132, 1136, 1158, 1176, 1183, 1192, 1196, 1207, 1225, 1233, 1240, 1245, 1274, 1276, 1286, 1292, 1301, 1318, 1321, 1332, 1340, 1344, 1352, 1354, 1358, 1363, 1384, 1390, 1400, 1412, 1416, 1422, 1461, 1469, 1478, 1492, 1497, 1501, 1504, 1505, 1532, 2164, 2962, 2995, 2997, 3001, 3023, 3024, 3038, 3042, 3050, 3064, 3070, 3071, 3080, 3097, 3099, 3101, 3113, 3126, 3127, 3136, 3458, 3616
Zero-point energy: 10.075 eV
Entropy at 298.15 K (vibrations below 60 cm^-1 counted as 60): 635.9 J/(mol K)
Rotational constants (GHz): 0.419, 0.130, 0.116

## C#C[C@H](C=C)C(=O)c1nc(S(N)(=O)=O)sc1S(N)(=O)=O, C9H9N3O5S3

Frequencies (harmonic, cm-1): 23, 28, 44, 55, 61, 67, 90, 113, 123, 142, 159, 182, 196, 210, 224, 266, 281, 302, 322, 340, 357, 380, 394, 422, 456, 462, 484, 491, 510, 523, 553, 564, 593, 600, 619, 637, 649, 653, 660, 684, 720, 725, 788, 888, 899, 907, 942, 953, 1020, 1041, 1072, 1090, 1109, 1113, 1140, 1184, 1212, 1221, 1264, 1303, 1318, 1342, 1438, 1444, 1454, 1461, 1511, 1590, 1594, 1683, 1745, 2175, 3075, 3150, 3200, 3246, 3459, 3494, 3533, 3639, 3652
Zero-point energy: 5.189 eV
Entropy at 298.15 K (vibrations below 60 cm^-1 counted as 60): 626.6 J/(mol K)
Rotational constants (GHz): 0.314, 0.244, 0.162

## C#C[C@H](C=C)c1ccccc1, C11H10

Frequencies (harmonic, cm-1): 16, 81, 96, 156, 180, 272, 320, 364, 408, 411, 516, 578, 614, 628, 648, 653, 685, 710, 773, 846, 856, 925, 928, 948, 987, 993, 1006, 1017, 1020, 1050, 1100, 1122, 1173, 1199, 1215, 1256, 1314, 1330, 1344, 1368, 1445, 1489, 1531, 1636, 1652, 1689, 2174, 3031, 3151, 3166, 3172, 3179, 3189, 3198, 3209, 3247, 3464
Zero-point energy: 4.632 eV
Entropy at 298.15 K (vibrations below 60 cm^-1 counted as 60): 413.2 J/(mol K)
Rotational constants (GHz): 2.102, 0.717, 0.685

## C#C[C@](/C=N\O)(OB(O)OCN)c1cnc(C(F)(F)F)nn1, C9H9BF3N5O4

Frequencies (harmonic, cm-1): 17, 26, 38, 43, 45, 58, 73, 97, 109, 120, 124, 135, 174, 192, 222, 229, 248, 298, 326, 341, 370, 378, 412, 419, 430, 437, 471, 495, 519, 543, 552, 571, 587, 600, 633, 648, 671, 674, 688, 688, 734, 791, 809, 828, 840, 847, 869, 941, 948, 982, 986, 1047, 1066, 1068, 1092, 1123, 1162, 1162, 1172, 1205, 1243, 1274, 1284, 1333, 1348, 1361, 1381, 1384, 1392, 1405, 1475, 1490, 1528, 1572, 1604, 1673, 1692, 2171, 3090, 3152, 3206, 3228, 3453, 3532, 3625, 3827, 3830
Zero-point energy: 5.637 eV
Entropy at 298.15 K (vibrations below 60 cm^-1 counted as 60): 642.6 J/(mol K)
Rotational constants (GHz): 0.601, 0.129, 0.126